# Interaction energies (computed, isolated molecules, molecules kept rigid in the shapes that they have in contact, zero with the same shapes far apart, from a machine-learned potential, ±0.4 kJ/mol)

## C[SiH2]C(F)(F)F and c1ccncc1 (pyridine), Si···N

| distance (Å) | energy (kJ/mol) |
| --- | --- |
| 2.06 | -22 |
| 2.26 | -40 |
| 2.46 | -44 |
| 2.66 | -41 |
| 2.86 | -37 |
| 3.16 | -29 |
| 3.46 | -22 |
| 3.96 | -14 |
| 4.46 | -9 |
| 5.46 | -4 |
| 6.46 | -2 |
| 8.46 | -1 |

## C[C@@H](Cl)CF and ClC(Cl)Cl (chloroform), C···Cl

| distance (Å) | energy (kJ/mol) |
| --- | --- |
| 3.37 | -6 |
| 3.57 | -15 |
| 3.77 | -17 |
| 3.97 | -16 |
| 4.17 | -14 |
| 4.47 | -11 |
| 4.77 | -8 |
| 5.27 | -5 |
| 5.77 | -3 |
| 6.77 | -1 |
| 7.77 | -1 |
| 9.77 | 0 |

## C#CCC(=O)S and OC=O, O···H

| distance (Å) | energy (kJ/mol) |
| --- | --- |
| 1.38 | -11 |
| 1.58 | -37 |
| 1.78 | -42 |
| 1.98 | -39 |
| 2.18 | -34 |
| 2.48 | -25 |
| 2.78 | -18 |
| 3.28 | -11 |
| 3.78 | -7 |
| 4.78 | -3 |
| 5.78 | -1 |
| 7.78 | -1 |

## c1ccoc1 (furan) and CS(C)=O (dimethyl sulfoxide), C···S

| distance (Å) | energy (kJ/mol) |
| --- | --- |
| 3.63 | -10 |
| 3.83 | -21 |
| 4.03 | -23 |
| 4.23 | -22 |
| 4.43 | -19 |
| 4.73 | -15 |
| 5.03 | -11 |
| 5.53 | -7 |
| 6.03 | -4 |
| 7.03 | -2 |
| 8.03 | -1 |
| 10.03 | 0 |

## N#Cc1ccccc1 (benzonitrile) and C[N+](=O)[O-] (nitromethane), N···C

| distance (Å) | energy (kJ/mol) |
| --- | --- |
| 2.86 | -15 |
| 3.06 | -26 |
| 3.26 | -29 |
| 3.46 | -27 |
| 3.66 | -24 |
| 3.96 | -19 |
| 4.26 | -15 |
| 4.76 | -10 |
| 5.26 | -7 |
| 6.26 | -4 |
| 7.26 | -2 |
| 9.26 | -1 |

## C=CC[C@@H](O)Br and C1CCOC1 (tetrahydrofuran), H···O

| distance (Å) | energy (kJ/mol) |
| --- | --- |
| 1.38 | -12 |
| 1.58 | -39 |
| 1.78 | -44 |
| 1.98 | -41 |
| 2.18 | -36 |
| 2.48 | -27 |
| 2.78 | -19 |
| 3.28 | -11 |
| 3.78 | -7 |
| 4.78 | -3 |
| 5.78 | -2 |
| 7.78 | -1 |